Calculated geometry (gas phase, Å, at the energy minimum)

CSC/C=C/c1cccc(N(C)C)c1, C12H17NS:

31
CSC/C=C/c1cccc(N(C)C)c1 C12H17NS
C -3.2425 -1.3691 -2.9318
S -4.3747 -0.5776 -1.7796
C -3.7338 -1.2761 -0.2291
C -2.3682 -0.7724 0.0838
C -1.2713 -1.5383 0.0366
C 0.1089 -1.1030 0.2876
C 1.0886 -2.0700 0.5142
C 2.3921 -1.6737 0.7839
C 2.7405 -0.3327 0.8169
C 1.7767 0.6603 0.5593
N 2.1276 2.0052 0.5263
C 1.0570 2.9779 0.5815
C 3.3572 2.3915 1.1878
C 0.4612 0.2486 0.3094
H -3.3751 -2.4496 -2.9188
H -2.2107 -1.1202 -2.6928
H -3.4822 -0.9928 -3.9233
H -4.4548 -0.9714 0.5294
H -3.7488 -2.3644 -0.2984
H -2.2942 0.2827 0.3207
H -1.3927 -2.5942 -0.1880
H 0.8257 -3.1188 0.4940
H 3.1526 -2.4180 0.9761
H 3.7627 -0.0639 1.0299
H 1.4903 3.9739 0.5602
H 0.4419 2.8816 1.4849
H 0.4075 2.8835 -0.2869
H 3.3689 2.1206 2.2504
H 3.4750 3.4682 1.1023
H 4.2166 1.9293 0.7064
H -0.3021 0.9830 0.1072

Rotational constants (GHz): 1.094, 0.259, 0.225

CSC/C=C\c1cccc(N(C)C)c1, C12H17NS:

31
CSC/C=C\c1cccc(N(C)C)c1 C12H17NS
C 0.9193 -2.5269 -2.4210
S 2.5337 -2.7158 -1.6476
C 2.5500 -1.1825 -0.6743
C 2.6136 0.0143 -1.5638
C 1.6310 0.9005 -1.7765
C 0.3111 0.9287 -1.1153
C -0.8412 1.0244 -1.8982
C -2.0842 1.0167 -1.2822
C -2.2025 0.9375 0.0993
C -1.0565 0.8849 0.9094
N -1.1508 0.8726 2.2965
C -2.4329 0.5302 2.8758
C 0.0085 0.4218 3.0390
C 0.1957 0.8697 0.2727
H 0.8882 -1.6319 -3.0386
H 0.7631 -3.4028 -3.0459
H 0.1359 -2.4776 -1.6668
H 1.6716 -1.1753 -0.0337
H 3.4370 -1.2568 -0.0450
H 3.5187 0.1045 -2.1528
H 1.7906 1.6558 -2.5383
H -0.7594 1.0826 -2.9751
H -2.9823 1.0680 -1.8825
H -3.1875 0.9325 0.5381
H -2.3448 0.5619 3.9581
H -3.1905 1.2557 2.5868
H -2.7788 -0.4681 2.5804
H -0.2341 0.4222 4.0979
H 0.8476 1.0997 2.8947
H 0.3271 -0.5882 2.7524
H 1.1026 0.8416 0.8563

Rotational constants (GHz): 0.921, 0.345, 0.305

CSC/C=C/c1cccc(N)c1, C10H13NS:

25
CSC/C=C/c1cccc(N)c1 C10H13NS
C 3.3006 2.0249 -0.0423
S 2.3805 3.2740 -0.9523
C 0.7937 3.1563 -0.0765
C 0.1245 1.8453 -0.3010
C -0.0292 0.9277 0.6613
C -0.6444 -0.3975 0.5243
C -0.8853 -1.1441 1.6796
C -1.4815 -2.3964 1.5897
C -1.8375 -2.9220 0.3576
C -1.5907 -2.1923 -0.8097
N -1.9916 -2.6941 -2.0504
C -0.9971 -0.9369 -0.7153
H 2.8169 1.0536 -0.1176
H 3.4019 2.3083 1.0038
H 4.2886 1.9703 -0.4924
H 0.1992 3.9785 -0.4749
H 0.9597 3.3379 0.9858
H -0.2066 1.6483 -1.3139
H 0.3145 1.1754 1.6614
H -0.6097 -0.7393 2.6438
H -1.6699 -2.9691 2.4869
H -2.3049 -3.8957 0.2914
H -1.4655 -2.3361 -2.8298
H -2.0577 -3.6976 -2.0858
H -0.8084 -0.3792 -1.6237

Rotational constants (GHz): 1.780, 0.325, 0.301

CSC/C=C\c1cccc(N)c1, C10H13NS:

25
CSC/C=C\c1cccc(N)c1 C10H13NS
C 0.6447 2.7699 -1.1339
S 2.2947 2.7425 -0.4150
C 2.1519 1.2011 0.5344
C 1.1784 1.3578 1.6547
C -0.0279 0.7819 1.7488
C -0.6090 -0.1969 0.8097
C -1.9027 0.0075 0.3223
C -2.4511 -0.8926 -0.5820
C -1.7349 -2.0067 -0.9987
C -0.4528 -2.2385 -0.4988
N 0.2948 -3.3324 -0.9402
C 0.0977 -1.3287 0.4051
H -0.1150 2.8099 -0.3563
H 0.5805 3.6659 -1.7462
H 0.4844 1.8940 -1.7595
H 1.8753 0.4024 -0.1492
H 3.1574 1.0053 0.9065
H 1.4563 2.0860 2.4075
H -0.6693 1.0869 2.5680
H -2.4652 0.8740 0.6417
H -3.4478 -0.7287 -0.9670
H -2.1683 -2.7020 -1.7057
H -0.2591 -4.1069 -1.2650
H 1.0039 -3.6366 -0.2940
H 1.0833 -1.5152 0.8128

Rotational constants (GHz): 1.358, 0.450, 0.426

CSC/C=C/c1cccc(NC(C)=O)c1, C12H15NOS:

30
CSC/C=C/c1cccc(NC(C)=O)c1 C12H15NOS
C 3.9230 -2.3105 -0.3260
S 3.8458 -3.2871 1.1830
C 2.0416 -3.4178 1.3438
C 1.4096 -2.0996 1.6270
C 0.6191 -1.4659 0.7524
C -0.0093 -0.1509 0.9295
C 0.1142 0.5975 2.1036
C -0.4987 1.8377 2.2012
C -1.2386 2.3457 1.1421
C -1.3720 1.6048 -0.0324
N -2.1346 2.1769 -1.0665
C -2.4593 1.6469 -2.2871
C -3.3454 2.5301 -3.1337
O -2.0923 0.5550 -2.6738
C -0.7570 0.3580 -0.1366
H 3.4163 -1.3567 -0.1982
H 4.9751 -2.1335 -0.5350
H 3.4814 -2.8557 -1.1585
H 1.8873 -4.1176 2.1651
H 1.6345 -3.8628 0.4352
H 1.6660 -1.6453 2.5770
H 0.4084 -1.9539 -0.1944
H 0.6835 0.2161 2.9386
H -0.4030 2.4171 3.1085
H -1.7144 3.3147 1.2258
H -2.5059 3.0886 -0.8676
H -4.3356 2.0799 -3.1775
H -3.4347 3.5468 -2.7566
H -2.9434 2.5510 -4.1427
H -0.8618 -0.2094 -1.0463

Rotational constants (GHz): 0.994, 0.205, 0.180

CSC/C=C\c1cccc(NC(C)=O)c1, C12H15NOS:

30
CSC/C=C\c1cccc(NC(C)=O)c1 C12H15NOS
C -2.1834 2.4368 -0.2835
S -1.4916 3.0913 -1.8122
C -0.5160 1.6670 -2.3704
C -1.3753 0.5007 -2.7296
C -1.3096 -0.7560 -2.2670
C -0.3743 -1.3274 -1.2804
C 0.1328 -2.6078 -1.5148
C 1.0200 -3.1861 -0.6166
C 1.4025 -2.5012 0.5262
C 0.8841 -1.2302 0.7820
N 1.2934 -0.6053 1.9754
C 1.0507 0.6718 2.3998
C 1.6877 1.0273 3.7217
O 0.3833 1.4789 1.7803
C -0.0092 -0.6471 -0.1148
H -2.7100 1.5025 -0.4712
H -1.4105 2.2956 0.4678
H -2.8970 3.1772 0.0709
H 0.2487 1.4239 -1.6373
H -0.0161 2.0364 -3.2678
H -2.1279 0.7143 -3.4802
H -1.9885 -1.4753 -2.7123
H -0.1638 -3.1434 -2.4063
H 1.4169 -4.1734 -0.8054
H 2.0940 -2.9527 1.2264
H 1.8792 -1.1637 2.5698
H 2.3840 1.8460 3.5544
H 2.2142 0.1991 4.1908
H 0.9095 1.3849 4.3914
H -0.4278 0.3161 0.1126

Rotational constants (GHz): 0.602, 0.411, 0.256